**Conformers of C[C@H]1C(=O)OC[C@@H]1F (computed, isolated molecules, atoms numbered as in the SMILES, hydrogens last, from a machine-learned potential, ±0.1 kcal/mol)**

{"conformer": "1", "shape": "differs in other angles", "relative_energy_kcal_per_mol": 0.00}
{"conformer": "2", "shape": "differs in other angles", "relative_energy_kcal_per_mol": 0.32}

15
C[C@H]1C(=O)OC[C@@H]1F conformer 1, 0.00 kcal/mol
C -1.507 0.725 0.330
C -0.209 0.605 -0.465
C 0.957 1.056 0.398
O 1.262 2.171 0.694
O 1.632 -0.032 0.857
C 1.020 -1.236 0.383
C 0.151 -0.828 -0.792
F 0.916 -0.859 -1.950
H -2.355 0.420 -0.280
H -1.484 0.098 1.222
H -1.655 1.754 0.648
H -0.252 1.211 -1.366
H 1.802 -1.926 0.081
H 0.427 -1.673 1.186
H -0.704 -1.484 -0.945

15
C[C@H]1C(=O)OC[C@@H]1F conformer 2, 0.32 kcal/mol
C 0.633 0.821 1.585
C 0.426 0.399 0.145
C 1.053 -0.946 -0.182
O 2.056 -1.415 0.260
O 0.284 -1.600 -1.095
C -0.845 -0.793 -1.459
C -1.001 0.194 -0.312
F -1.596 1.361 -0.747
H 0.194 1.801 1.759
H 1.695 0.863 1.816
H 0.169 0.107 2.263
H 0.882 1.122 -0.538
H -1.696 -1.451 -1.601
H -0.631 -0.254 -2.382
H -1.622 -0.210 0.489